Vibrations, computed (gas phase, harmonic):

C#CC[C@@H](C[SiH3])OC(C)=O, C7H12O2Si

Vibrational wavenumbers, cm⁻¹: 44, 51, 65, 70, 86, 119, 151, 171, 209, 285, 338, 370, 399, 454, 522, 546, 610, 616, 645, 658, 666, 762, 812, 885, 944, 947, 962, 973, 975, 981, 1041, 1072, 1077, 1120, 1172, 1239, 1277, 1278, 1318, 1385, 1394, 1415, 1455, 1480, 1482, 1487, 1802, 2178, 2245, 2252, 2263, 3039, 3050, 3066, 3082, 3099, 3108, 3141, 3183, 3463
Zero-point energy: 107.2 kcal/mol
Entropy at 298.15 K (vibrations below 60 cm^-1 counted as 60): 475.6 J/(mol K)
Rotational constants (GHz): 1.148, 0.854, 0.535

S=C(C[C@@H]1CO1)OCC1CC1, C8H12O2S

Vibrational wavenumbers, cm⁻¹: 22, 48, 55, 64, 117, 141, 211, 254, 306, 341, 382, 400, 462, 563, 635, 782, 785, 826, 833, 853, 879, 896, 928, 957, 991, 1024, 1041, 1056, 1081, 1084, 1115, 1138, 1159, 1183, 1198, 1203, 1212, 1226, 1243, 1283, 1288, 1318, 1348, 1376, 1445, 1452, 1476, 1481, 1502, 1523, 1535, 3051, 3062, 3104, 3116, 3139, 3148, 3153, 3154, 3179, 3214, 3235, 3248
Zero-point energy: 119.4 kcal/mol
Entropy at 298.15 K (vibrations below 60 cm^-1 counted as 60): 456.1 J/(mol K)
Rotational constants (GHz): 1.436, 0.491, 0.401